Conformers, computed (isolated molecules, atoms numbered as in the SMILES, hydrogens last, machine-learned potential, ±0.1 kcal/mol)

CC[C@@H]1C[C@H]1C(F)F

conformer	shape	relative energy (kcal/mol)
1	C1-C2-C3-C4 154°; C4-C5-C6-F7 -86°	0.00
2	C1-C2-C3-C4 -83°; C4-C5-C6-F7 -87°	0.16
3	C1-C2-C3-C4 26°; C4-C5-C6-F7 -88°	1.45

CC[C@@H]1C[C@@H]1CC

conformer	shape	relative energy (kcal/mol)
1	C1-C2-C3-C4 -81°; C4-C5-C6-C7 -153°	0.00
2	C1-C2-C3-C4 -83°; C4-C5-C6-C7 86°	0.21
3	C1-C2-C3-C4 166°; C4-C5-C6-C7 -166°	0.59